Conformers of NC1(N(O)C(=O)O)CCCC1 (calculated, gas phase, atoms numbered as in the SMILES, hydrogens last, ±0.4 kJ/mol):

conformer: shape | ΔE (kJ/mol)
- 1: H12-N1-C2-N3 78°; N1-C2-N3-O4 -169°; C2-N3-O4-H14 -141°; C2-N3-C5-O6 140°; N3-C5-O7-H15 4°; hydrogen bond O4-H···O6 1.84 Å; hydrogen bond O7-H···N1 1.72 Å | 0.0
- 2: H12-N1-C2-N3 69°; N1-C2-N3-O4 -161°; C2-N3-O4-H14 -140°; C2-N3-C5-O6 141°; N3-C5-O7-H15 2°; hydrogen bond O4-H···O6 1.85 Å; hydrogen bond O7-H···N1 1.75 Å | 3.3
- 3: H12-N1-C2-N3 85°; N1-C2-N3-O4 59°; C2-N3-O4-H14 -45°; C2-N3-C5-O6 -33°; N3-C5-O7-H15 -7°; hydrogen bond O4-H···N1 2.11 Å; hydrogen bond O7-H···O4 1.89 Å | 6.2
- 4: H12-N1-C2-N3 66°; N1-C2-N3-O4 71°; C2-N3-O4-H14 -149°; C2-N3-C5-O6 146°; N3-C5-O7-H15 -175°; hydrogen bond O4-H···O6 1.90 Å | 7.0
- 5: H12-N1-C2-N3 61°; N1-C2-N3-O4 158°; C2-N3-O4-H14 150°; C2-N3-C5-O6 -149°; N3-C5-O7-H15 177°; hydrogen bond O4-H···O6 1.89 Å | 13.0